## Bonds broken and formed, computed (isolated molecules, 298.15 K, bond dissociation enthalpies in kJ/mol, machine-learned potential, ±2 kJ/mol)

CC#CC=C(C)B(O)O + F (hydrogen fluoride) → CF (fluoromethane) + C#CC=C(C)B(O)O: ΔH 79.0 kJ/mol
  broken: C-C in CC#CC=C(C)B(O)O 508.6, F-H in F (hydrogen fluoride) 570.3
  formed: C-F in CF (fluoromethane) 461.5, C-H in C#CC=C(C)B(O)O 538.4

CN(C)COC(=O)CF + ClCl (chlorine) → Cl (hydrogen chloride) + CN(CCl)COC(=O)CF: ΔH -132.6 kJ/mol
  broken: H-C in CN(C)COC(=O)CF 394.4, Cl-Cl in ClCl (chlorine) 242.0
  formed: H-Cl in Cl (hydrogen chloride) 431.1, C-Cl in CN(CCl)COC(=O)CF 337.9

CC(=O)CC1NC(=O)C1C1CO1 + ClCl (chlorine) → ClC1CO1 (chlorooxirane) + CC(=O)CC1NC(=O)C1Cl: ΔH -67.6 kJ/mol
  broken: C-C in CC(=O)CC1NC(=O)C1C1CO1 410.0, Cl-Cl in ClCl (chlorine) 242.0
  formed: C-Cl in ClC1CO1 (chlorooxirane) 373.3, C-Cl in CC(=O)CC1NC(=O)C1Cl 346.3

C=Cc1cc(OC(C)=O)ccc1C(F)(F)F + Br (hydrogen bromide) → CC(=O)OBr + C=Cc1ccccc1C(F)(F)F: ΔH 134.1 kJ/mol
  broken: O-C in C=Cc1cc(OC(C)=O)ccc1C(F)(F)F 419.7, Br-H in Br (hydrogen bromide) 364.7
  formed: O-Br in CC(=O)OBr 177.8, C-H in C=Cc1ccccc1C(F)(F)F 472.5